## Bond strengths of NC(Cl)C(=O)O, calculated (gas phase, 298.15 K, from a machine-learned potential, ±0.018 eV)

| bond | radicals formed | bond dissociation enthalpy (eV) |
| --- | --- | --- |
| O-H | NC(Cl)C([O])=O + hydrogen atom, [H] | 4.866 |
| C-O | NC(Cl)[C]=O + hydroxyl radical, [OH] | 4.772 |
| N-H | [NH]C(Cl)C(=O)O + hydrogen atom, [H] | 4.618 |
| C-C | N[CH]Cl + O=[C]O | 3.705 |
| C-H | N[C](Cl)C(=O)O + hydrogen atom, [H] | 3.629 |
| C-N | amino radical, [NH2] + O=C(O)[CH]Cl | 3.608 |
| C-Cl | N[CH]C(=O)O + chlorine atom, [Cl] | 2.841 |